## Calculated reaction energies (gas phase, 298.15 K, ±0.8 kcal/mol)

reaction: ΔH (kcal/mol) | ΔG (kcal/mol) | log10 K
CCNc1cccc(C(C)(C)C)c1 + chlorine (ClCl) ⇌ CC(Cl)Nc1cccc(C(C)(C)C)c1 + hydrogen chloride (Cl): -35.2 | -34.3 | 25.1
CCNc1cccc(C(C)(C)C)c1 + nitric acid (O[N+](=O)[O-]) ⇌ CCNc1cc([N+](=O)[O-])cc(C(C)(C)C)c1 + water (O): -32.5 | -31.1 | 22.8
CCNc1cccc(C(C)(C)C)c1 + chlorine (ClCl) ⇌ CCNc1cccc(C(C)(C)CCl)c1 + hydrogen chloride (Cl): -28.9 | -28.3 | 20.7
CCNc1cccc(C(C)(C)C)c1 + nitric acid (O[N+](=O)[O-]) ⇌ CCNc1ccc([N+](=O)[O-])c(C(C)(C)C)c1 + water (O): -25.2 | -23.7 | 17.4
CCNc1cccc(C(C)(C)C)c1 + chlorine (ClCl) ⇌ CCNc1cc(C(C)(C)C)ccc1Cl + hydrogen chloride (Cl): -31.1 | -30.5 | 22.4
CCNc1cccc(C(C)(C)C)c1 + chlorine (ClCl) ⇌ CCNc1cc(Cl)cc(C(C)(C)C)c1 + hydrogen chloride (Cl): -30.5 | -30.0 | 22.0
CCNc1cccc(C(C)(C)C)c1 + methane (C) ⇌ ethane (CC) + CNc1cccc(C(C)(C)C)c1: 4.5 | 3.7 | -2.7
CCNc1cccc(C(C)(C)C)c1 + methane (C) ⇌ isobutane (CC(C)C) + CCNc1cccc(C)c1: 3.0 | 0.0 | 0.0
CCNc1cccc(C)c1 + nitric acid (O[N+](=O)[O-]) ⇌ CCNc1cc(C)ccc1[N+](=O)[O-] + water (O): -34.0 | -32.5 | 23.8
CCNc1cccc(C)c1 + chlorine (ClCl) ⇌ CCNc1cc(C)cc(Cl)c1 + hydrogen chloride (Cl): -30.2 | -29.8 | 21.9
CCNc1cccc(C)c1 + nitric acid (O[N+](=O)[O-]) ⇌ CCNc1cc(C)cc([N+](=O)[O-])c1 + water (O): -32.0 | -30.7 | 22.5
CCNc1cccc(C)c1 + methane (C) ⇌ ethane (CC) + CNc1cccc(C)c1: 4.5 | 3.7 | -2.7
CCNc1cccc(C)c1 + chlorine (ClCl) ⇌ Cc1cccc(NC(C)Cl)c1 + hydrogen chloride (Cl): -35.0 | -34.1 | 25.0
CCNc1cccc(C)c1 + chlorine (ClCl) ⇌ CCNc1cccc(C)c1Cl + hydrogen chloride (Cl): -31.7 | -30.4 | 22.3
CCNc1cccc(C)c1 + chlorine (ClCl) ⇌ Cc1cccc(NCCCl)c1 + hydrogen chloride (Cl): -28.8 | -27.7 | 20.3
CCNc1cccc(C2CC2)c1 + chlorine (ClCl) ⇌ CCNc1cccc(C2CC2)c1Cl + hydrogen chloride (Cl): -30.4 | -29.7 | 21.8
CCNc1cccc(C2CC2)c1 + hydrogen ([H][H]) ⇌ CCCc1cccc(NCC)c1: -35.7 | -28.2 | 20.7
CCNc1cccc(C2CC2)c1 + chlorine (ClCl) ⇌ CCNc1cc(Cl)cc(C2CC2)c1 + hydrogen chloride (Cl): -30.3 | -29.8 | 21.8
CCNc1cccc(C2CC2)c1 + chlorine (ClCl) ⇌ CCNc1cccc(C2CC2Cl)c1 + hydrogen chloride (Cl): -27.9 | -27.5 | 20.2
CCNc1cccc(C2CC2)c1 + hydrogen ([H][H]) ⇌ CCNc1cccc(C(C)C)c1: -36.6 | -28.7 | 21.0
CCNc1cccc(C2CC2)c1 + nitric acid (O[N+](=O)[O-]) ⇌ CCNc1cc(C2CC2)ccc1[N+](=O)[O-] + water (O): -34.3 | -32.7 | 24.0
CCNc1cccc(C2CC2)c1 + methane (C) ⇌ ethane (CC) + CNc1cccc(C2CC2)c1: 4.5 | 3.7 | -2.7
CCNc1cccc(C2CC2)c1 + chlorine (ClCl) ⇌ CCNc1cccc(C2(Cl)CC2)c1 + hydrogen chloride (Cl): -28.6 | -28.0 | 20.5